# Computed enthalpies of homolysis of CCCC(Br)C(=O)NCC (isolated molecules, 298.15 K, ±0.5 kcal/mol)

{"bond": "C-Br", "radicals_formed": "CCC[CH]C(=O)NCC + bromine atom, [Br]", "enthalpy_of_homolysis_kcal_per_mol": 65.5}
{"bond": "C-C", "radicals_formed": "[CH2]NC(=O)C(Br)CCC + methyl radical, [CH3]", "enthalpy_of_homolysis_kcal_per_mol": 83.8}
{"bond": "C-C", "radicals_formed": "[CH2]CC + CCNC(=O)[CH]Br", "enthalpy_of_homolysis_kcal_per_mol": 85.1}
{"bond": "C-C", "radicals_formed": "CCC[CH]Br + CCN[C]=O", "enthalpy_of_homolysis_kcal_per_mol": 86.3}
{"bond": "C-C", "radicals_formed": "ethyl radical, [CH2]C + [CH2]C(Br)C(=O)NCC", "enthalpy_of_homolysis_kcal_per_mol": 88.4}
{"bond": "C-C", "radicals_formed": "methyl radical, [CH3] + [CH2]CC(Br)C(=O)NCC", "enthalpy_of_homolysis_kcal_per_mol": 90.3}
{"bond": "C-H", "radicals_formed": "CCC[C](Br)C(=O)NCC + hydrogen atom, [H]", "enthalpy_of_homolysis_kcal_per_mol": 91.4}
{"bond": "C-H", "radicals_formed": "C[CH]NC(=O)C(Br)CCC + hydrogen atom, [H]", "enthalpy_of_homolysis_kcal_per_mol": 92.9}
{"bond": "C-H", "radicals_formed": "CC[CH]C(Br)C(=O)NCC + hydrogen atom, [H]", "enthalpy_of_homolysis_kcal_per_mol": 96.9}
{"bond": "C-N", "radicals_formed": "CCCC(Br)C([NH])=O + ethyl radical, [CH2]C", "enthalpy_of_homolysis_kcal_per_mol": 97.9}
{"bond": "C-N", "radicals_formed": "CCCC(Br)[C]=O + CC[NH]", "enthalpy_of_homolysis_kcal_per_mol": 98.2}
{"bond": "C-H", "radicals_formed": "C[CH]CC(Br)C(=O)NCC + hydrogen atom, [H]", "enthalpy_of_homolysis_kcal_per_mol": 99.4}
{"bond": "C-H", "radicals_formed": "[CH2]CCC(Br)C(=O)NCC + hydrogen atom, [H]", "enthalpy_of_homolysis_kcal_per_mol": 101.6}
{"bond": "C-H", "radicals_formed": "[CH2]CNC(=O)C(Br)CCC + hydrogen atom, [H]", "enthalpy_of_homolysis_kcal_per_mol": 102.4}
{"bond": "N-H", "radicals_formed": "CCCC(Br)C(=O)[N]CC + hydrogen atom, [H]", "enthalpy_of_homolysis_kcal_per_mol": 108.3}